Reaction enthalpies from bond strengths (computed, gas phase, 298.15 K, bond dissociation enthalpies in kJ/mol, ±2 kJ/mol)

C=CC=Nc1ccco1 + CCl → C + C=CC=Nc1cc(Cl)co1
Broken: H-C in C=CC=Nc1ccco1 501.9, C-Cl in CCl 349.7
Formed: H-C in C 438.0, C-Cl in C=CC=Nc1cc(Cl)co1 421.4
ΔH = 851.6 - 859.4 = -7.8 kJ/mol

C=CN=CC=CC1CC1 + CCl → CN=CC=CC1CC1 + C=CCl
Broken: N-C in C=CN=CC=CC1CC1 385.2, C-Cl in CCl 349.7
Formed: N-C in CN=CC=CC1CC1 310.5, C-Cl in C=CCl 396.0
ΔH = 734.9 - 706.5 = 28.4 kJ/mol

CC#CC=CC=N + ClCl → CC#CCl + N=CC=CCl
Broken: C-C in CC#CC=CC=N 580.7, Cl-Cl in ClCl 242.0
Formed: C-Cl in CC#CCl 458.8, C-Cl in N=CC=CCl 397.9
ΔH = 822.7 - 856.7 = -34.0 kJ/mol

CC#CC=CC=NCCl + O → CC#CO + C=CC=NCCl
Broken: C-C in CC#CC=CC=NCCl 585.9, O-H in O 496.4
Formed: C-O in CC#CO 504.0, C-H in C=CC=NCCl 471.3
ΔH = 1082.3 - 975.3 = 107.0 kJ/mol

CC(=O)C=CC=N + Cl → CC(=O)Cl + C=CC=N
Broken: C-C in CC(=O)C=CC=N 402.8, Cl-H in Cl 431.1
Formed: C-Cl in CC(=O)Cl 352.4, C-H in C=CC=N 467.4
ΔH = 833.9 - 819.8 = 14.1 kJ/mol